Calculated tautomeric equilibria (isolated molecules, 298.15 K, machine-learned potential, ±1.7 kJ/mol):

tautomer A	tautomer B	ΔH (A to B) (kJ/mol)	ΔG (A to B) (kJ/mol)	B at equilibrium (%)
OC(=CF)C(O)CCCl	O=C(CCCl)C(O)CF	-49.3	-48.8	>99
O=C(CF)C(O)CCCl	O=C(CCCl)C(O)CF	-5.2	-6.6	94
OC(CF)=C(O)CCCl	O=C(CCCl)C(O)CF	-28.6	-28.5	>99
OC(=CCCl)C(O)CF	O=C(CCCl)C(O)CF	-38.2	-37.3	>99
OCCC(O)=C(O)Br	O=C(CCO)C(O)Br	-57.0	-57.2	>99
OCC=C(O)C(O)Br	O=C(CCO)C(O)Br	-44.8	-44.4	>99
O=C(Br)C(O)CCO	O=C(CCO)C(O)Br	7.7	7.8	4